# Vibrations of CC(=O)N[C@@H]1CCc2cnccc2[C@H](C(F)(F)F)[C@H]1C#N, C14H14F3N3O (computed, isolated molecules, harmonic)

Frequencies (harmonic, cm-1): 47, 52, 57, 75, 80, 83, 88, 107, 131, 150, 194, 206, 221, 265, 277, 302, 312, 349, 388, 398, 406, 415, 436, 474, 516, 536, 543, 554, 575, 609, 628, 637, 666, 708, 725, 770, 780, 830, 837, 861, 914, 919, 945, 963, 980, 994, 996, 1010, 1025, 1062, 1080, 1104, 1143, 1151, 1166, 1179, 1208, 1217, 1234, 1238, 1250, 1271, 1281, 1288, 1314, 1323, 1342, 1370, 1387, 1397, 1401, 1404, 1408, 1432, 1447, 1477, 1488, 1494, 1497, 1531, 1544, 1612, 1638, 1749, 2292, 3047, 3054, 3054, 3060, 3067, 3074, 3091, 3098, 3130, 3157, 3169, 3180, 3197, 3660
Zero-point energy: 709 kJ/mol
Entropy at 298.15 K (vibrations below 60 cm^-1 counted as 60): 589.5 J/(mol K)
Rotational constants (GHz): 0.517, 0.258, 0.233